## Calculated electron affinities of radicals (gas phase, 298.15 K, ±0.4 kcal/mol)

radical: anion | electron affinity (kcal/mol)
- [NH]Cc1ccncn1: [NH-]Cc1ccncn1 | 30.4
- [NH]C(CO)CCN: [NH-]C(CO)CCN | 36.6
- NCCC(N)C[O]: NCCC(N)C[O-] | 51.9